# Conformers of CC(=O)Nc1ccc(NC(=O)[C@H]2Cc3nnsc3[C@H](CO)C2)cc1 (computed, gas phase, atoms numbered as in the SMILES, hydrogens last, from a machine-learned potential, ±0.1 kcal/mol)

conformer: shape | relative energy (kcal/mol)
1: C1-C2-N4-C5 -177°; C2-N4-C5-C6 -3°; C7-C8-N9-C10 178°; C8-N9-C10-O11 1°; N9-C10-C12-C13 119° | 0.00
2: C1-C2-N4-C5 178°; C2-N4-C5-C6 178°; C7-C8-N9-C10 -10°; C8-N9-C10-O11 5°; N9-C10-C12-C13 -14° | 0.53
3: C1-C2-N4-C5 -177°; C2-N4-C5-C6 -3°; C7-C8-N9-C10 -10°; C8-N9-C10-O11 5°; N9-C10-C12-C13 80° | 1.22
4: C1-C2-N4-C5 176°; C2-N4-C5-C6 -173°; C7-C8-N9-C10 4°; C8-N9-C10-O11 -2°; N9-C10-C12-C13 162° | 1.32
5: C1-C2-N4-C5 178°; C2-N4-C5-C6 -177°; C7-C8-N9-C10 175°; C8-N9-C10-O11 1°; N9-C10-C12-C13 48° | 1.67